Conformers of CNCOc1ccsn1, calculated (isolated molecules, atoms numbered as in the SMILES, hydrogens last, ±0.004 eV)

| conformer | shape | relative energy (eV) |
| --- | --- | --- |
| 1 | C1-N2-C3-O4 -56°; N2-C3-O4-C5 -69°; C3-O4-C5-C6 -179° | 0.000 |
| 2 | C1-N2-C3-O4 -62°; N2-C3-O4-C5 -180°; C3-O4-C5-C6 179° | 0.073 |
| 3 | C1-N2-C3-O4 160°; N2-C3-O4-C5 73°; C3-O4-C5-C6 177° | 0.182 |
| 4 | C1-N2-C3-O4 83°; N2-C3-O4-C5 -178°; C3-O4-C5-C6 178° | 0.214 |
| 5 | C1-N2-C3-O4 -62°; N2-C3-O4-C5 179°; C3-O4-C5-C6 -1° | 0.247 |